# Bonds broken and formed (calculated, isolated molecules, 298.15 K, bond dissociation enthalpies in kcal/mol, machine-learned potential, ±0.4 kcal/mol)

CC(Cl)CF + CCl -> C + FCC(Cl)CCl; broken H-C in CC(Cl)CF 103.0, C-Cl in CCl 83.6; formed H-C in C 104.7, C-Cl in FCC(Cl)CCl 84.1; ΔH 186.6 - 188.8 = -2.2 kcal/mol